# Computed geometry and vibrations of COC(=O)[C@]1(NS(=O)(=O)c2ccccn2)CC[C@H]1C=O, C12H14N2O5S (gas phase, Å, at the energy minimum)

Harmonic vibrations (cm^-1): 26, 35, 56, 62, 76, 84, 99, 138, 150, 160, 166, 189, 218, 245, 280, 289, 313, 326, 342, 369, 390, 405, 411, 436, 488, 506, 555, 572, 619, 632, 681, 716, 751, 753, 756, 787, 797, 866, 886, 907, 924, 946, 960, 989, 996, 1011, 1022, 1030, 1039, 1061, 1066, 1108, 1151, 1156, 1165, 1174, 1186, 1211, 1219, 1225, 1236, 1250, 1274, 1285, 1287, 1295, 1316, 1327, 1402, 1427, 1458, 1467, 1477, 1482, 1491, 1495, 1498, 1505, 1616, 1628, 1775, 1797, 2944, 3064, 3083, 3107, 3114, 3148, 3154, 3180, 3181, 3182, 3198, 3214, 3228, 3550
Zero-point energy: 683.7 kJ/mol
Entropy at 298.15 K (vibrations below 60 cm^-1 counted as 60): 589.8 J/(mol K)
Rotational constants (GHz): 0.511, 0.282, 0.228

34
C12H14N2O5S
C -2.232 -0.854 3.326
C -3.132 -0.737 2.276
C 0.387 1.832 -1.446
C -0.119 -0.639 -1.203
H -4.130 -1.142 2.347
H -0.687 -3.139 -1.728
H 2.039 -0.497 -2.661
C 0.894 0.466 -0.947
N -1.513 0.446 0.967
O -0.988 -0.593 -2.033
H 1.893 -0.541 0.577
O 0.143 -1.723 -0.456
H -0.689 1.963 -1.411
H -0.207 -0.382 3.957
H 3.263 1.988 -1.291
O 0.708 2.445 1.459
H -3.392 0.011 0.266
S 0.924 1.064 1.720
H 0.352 1.130 -3.529
C -0.739 -2.828 -0.689
C -0.672 0.324 1.989
C -2.726 -0.086 1.114
C 1.910 0.452 -2.145
N 1.523 0.378 0.365
C -0.957 -0.317 3.185
H 1.597 2.374 -3.267
O 4.278 0.343 -1.844
H -0.396 -3.618 -0.030
C 3.255 0.971 -1.720
H -2.514 -1.357 4.240
O 1.769 0.621 2.779
H 0.874 2.636 -0.905
H -1.761 -2.543 -0.450
C 1.047 1.553 -2.811